**Calculated enthalpies of isomers (gas phase, 298.15 K)**

C6H6BrF (±0.8 kJ/mol):

isomer,ΔH relative to the lowest isomer listed (kJ/mol)
F[C@@H]1C=C[C@@H](Br)C=C1,0
F[C@@H]1C=C[C@H](Br)C=C1,3

C5H5F2N3O2 (±2 kJ/mol):

isomer,ΔH relative to the lowest isomer listed (kJ/mol)
CC(F)(F)c1ncn(C(=O)O)n1,0
CC(=O)N(c1nnco1)C(F)F,117
CC(=O)NC(F)(F)c1cnno1,181

C15H22N2O5S (±1.4 kJ/mol):

isomer,ΔH relative to the lowest isomer listed (kJ/mol)
NC(=O)[C@H]1CCCC[C@]1(COc1ccccc1)S(=O)(=O)NCO,0
NC(=O)[C@H]1CCCC[C@@]1(COc1ccccc1)S(=O)(=O)NCO,13

C12H12N2O2 (±1.1 kJ/mol):

isomer,ΔH relative to the lowest isomer listed (kJ/mol)
C/N=C(\CC(=O)OC)c1ccc(C#N)cc1,0
C/N=C(/CC(=O)OC)c1ccc(C#N)cc1,4

C8H9NO3 (±2 kJ/mol):

isomer,ΔH relative to the lowest isomer listed (kJ/mol)
CC(=O)O/C=C\[C@H](C=O)CC#N,0
CC(=O)O[C@H](C=O)/C=C/CC#N,10
C=CO[C@H](C#N)/C=C/C(=O)OC,105

C13H17ClN6O2 (±1.3 kJ/mol):

isomer,ΔH relative to the lowest isomer listed (kJ/mol)
CC(=O)[C@]1(NC(=O)Nc2cnnc(C)c2)CCN[C@@H]2N[C@@]21Cl,0
CC(=O)[C@]1(NC(=O)Nc2cnnc(C)c2)CCN[C@H]2N[C@]21Cl,11

C5H8N2O2 (±0.8 kJ/mol):

isomer,ΔH relative to the lowest isomer listed (kJ/mol)
CO/C=C/C=N/C(N)=O,0
CO/C=C/C=N\C(N)=O,12
CO/C=C\C=N\C(N)=O,13
CO/C=C\C=N/C(N)=O,26

C7H15NO (±1.7 kJ/mol):

isomer,ΔH relative to the lowest isomer listed (kJ/mol)
C=C(C)[C@](N)(O)CCC,0
CC(C)/C=C(\O)CCN,1
CC(C)(C)/C=C(\O)CN,2
C=C[C@](N)(O)CC(C)C,11
NCC[C@H](O)C1CCC1,49
CN(C)[C@H](O)CC1CC1,99
CN(C)C[C@H](O)C1CC1,105
COC/C(C)=C/N(C)C,124